**Calculated effects of one substituent (isolated molecules, 298.15 K, machine-learned potential, ±0.5 kcal/mol)**

Bond dissociation enthalpy

substituent: molecule, product, bond dissociation enthalpy (kcal/mol)
bromo: COC(=O)CC(N)CBr, [CH2]C(=O)OC + N[CH]CBr, 74.8
nitro: COC(=O)CC(N)C[N+](=O)[O-], [CH2]C(=O)OC + N[CH]C[N+](=O)[O-], 77.4
methoxy: COCC(N)CC(=O)OC, COC[CH]N + [CH2]C(=O)OC, 80.7
ethyl: CCCC(N)CC(=O)OC, CCC[CH]N + [CH2]C(=O)OC, 80.8
hydroxy: COC(=O)CC(N)CO, [CH2]C(=O)OC + N[CH]CO, 81.9

substituent: molecule, product, bond dissociation enthalpy (kcal/mol)
ethyl: CCN1CCC(C(N)=O)CC1, CCN1[CH]CC(C(N)=O)CC1 + [H], 91.1
cyclopropyl: NC(=O)C1CCN(C2CC2)CC1, NC(=O)C1C[CH]N(C2CC2)CC1 + [H], 91.7
carboxy: NC(=O)C1CCN(C(=O)O)CC1, NC(=O)C1C[CH]N(C(=O)O)CC1 + [H], 93.4
vinyl: C=CN1CCC(C(N)=O)CC1, C=CN1[CH]CC(C(N)=O)CC1 + [H], 93.7
methylsulfonyl: CS(=O)(=O)N1CCC(C(N)=O)CC1, CS(=O)(=O)N1[CH]CC(C(N)=O)CC1 + [H], 94.3

Condensation of the acid with methylamine with CN

substituent: molecule, product, reaction enthalpy (kcal/mol)
propynyl: CC#CNC(=O)O, CC#CNC(=O)NC + O, -8.4
methylthio: CSNC(=O)O, CNC(=O)NSC + O, -7.8
acetoxy: CC(=O)ONC(=O)O, CNC(=O)NOC(C)=O + O, -7.4
cyclopropyl: O=C(O)NC1CC1, CNC(=O)NC1CC1 + O, -4.9
4-methoxyphenyl: COc1ccc(NC(=O)O)cc1, CNC(=O)Nc1ccc(OC)cc1 + O, -3.0